**Computed enthalpies of isomers (isolated molecules, 298.15 K, machine-learned potential, ±0.2 kcal/mol)**

**C8H9ClS**

{"isomer": "ClC[C@H]1C[C@H]1c1cccs1", "delta_h_relative_to_the_lowest_isomer_listed_kcal_per_mol": 0.0}
{"isomer": "ClC[C@H]1C[C@@H]1c1cccs1", "delta_h_relative_to_the_lowest_isomer_listed_kcal_per_mol": 0.0}

**C11H15BrClN5O**

{"isomer": "NNc1cnccc1C(=O)N[C@H]1NCCC[C@]1(Cl)Br", "delta_h_relative_to_the_lowest_isomer_listed_kcal_per_mol": 0.7}
{"isomer": "NNc1cnccc1C(=O)N[C@H]1NCCC[C@@]1(Cl)Br", "delta_h_relative_to_the_lowest_isomer_listed_kcal_per_mol": 0.0}